**Computed bond strengths (isolated molecules, 298.15 K, machine-learned potential, ±0.03 eV)**

CS(=O)(=O)c1oc(C(F)(F)F)cc1C1CC1:

{"bond": "C-C", "radicals_formed": "CS(=O)(=O)c1[c]cc(C(F)(F)F)o1 + [CH]1CC1", "bond_dissociation_enthalpy_ev": 5.359}
{"bond": "C-H", "radicals_formed": "CS(=O)(=O)c1oc(C(F)(F)F)[c]c1C1CC1 + [H]", "bond_dissociation_enthalpy_ev": 5.241}
{"bond": "C-F", "radicals_formed": "CS(=O)(=O)c1oc([C](F)F)cc1C1CC1 + [F]", "bond_dissociation_enthalpy_ev": 5.086}
{"bond": "C-C", "radicals_formed": "CS(=O)(=O)c1o[c]cc1C1CC1 + F[C](F)F", "bond_dissociation_enthalpy_ev": 4.940}
{"bond": "C-H", "radicals_formed": "CS(=O)(=O)c1oc(C(F)(F)F)cc1C1[CH]C1 + [H]", "bond_dissociation_enthalpy_ev": 4.743}
{"bond": "C-H", "radicals_formed": "[CH2]S(=O)(=O)c1oc(C(F)(F)F)cc1C1CC1 + [H]", "bond_dissociation_enthalpy_ev": 4.516}
{"bond": "C-H", "radicals_formed": "CS(=O)(=O)c1oc(C(F)(F)F)cc1[C]1CC1 + [H]", "bond_dissociation_enthalpy_ev": 4.325}
{"bond": "C-S", "radicals_formed": "C[S](=O)=O + FC(F)(F)c1cc(C2CC2)[c]o1", "bond_dissociation_enthalpy_ev": 3.771}
{"bond": "C-S", "radicals_formed": "[CH3] + O=[S](=O)c1oc(C(F)(F)F)cc1C1CC1", "bond_dissociation_enthalpy_ev": 3.194}

CS(=O)(=O)c1oc(CN)cc1F:

{"bond": "C-F", "radicals_formed": "CS(=O)(=O)c1[c]cc(CN)o1 + [F]", "bond_dissociation_enthalpy_ev": 5.479}
{"bond": "C-H", "radicals_formed": "CS(=O)(=O)c1oc(CN)[c]c1F + [H]", "bond_dissociation_enthalpy_ev": 5.277}
{"bond": "C-C", "radicals_formed": "CS(=O)(=O)c1o[c]cc1F + [CH2]N", "bond_dissociation_enthalpy_ev": 4.576}
{"bond": "C-H", "radicals_formed": "[CH2]S(=O)(=O)c1oc(CN)cc1F + [H]", "bond_dissociation_enthalpy_ev": 4.498}
{"bond": "N-H", "radicals_formed": "CS(=O)(=O)c1oc(C[NH])cc1F + [H]", "bond_dissociation_enthalpy_ev": 4.443}
{"bond": "C-S", "radicals_formed": "C[S](=O)=O + NCc1cc(F)[c]o1", "bond_dissociation_enthalpy_ev": 3.749}
{"bond": "C-H", "radicals_formed": "CS(=O)(=O)c1oc([CH]N)cc1F + [H]", "bond_dissociation_enthalpy_ev": 3.322}
{"bond": "C-S", "radicals_formed": "[CH3] + NCc1cc(F)c([S](=O)=O)o1", "bond_dissociation_enthalpy_ev": 3.163}
{"bond": "C-N", "radicals_formed": "[CH2]c1cc(F)c(S(C)(=O)=O)o1 + [NH2]", "bond_dissociation_enthalpy_ev": 3.053}

CS(=O)(=O)c1oc(N)cc1C(N)=O:

{"bond": "C-H", "radicals_formed": "CS(=O)(=O)c1oc(N)[c]c1C(N)=O + [H]", "bond_dissociation_enthalpy_ev": 5.324}
{"bond": "C-N", "radicals_formed": "CS(=O)(=O)c1o[c]cc1C(N)=O + [NH2]", "bond_dissociation_enthalpy_ev": 4.958}
{"bond": "N-H", "radicals_formed": "CS(=O)(=O)c1oc(N)cc1C([NH])=O + [H]", "bond_dissociation_enthalpy_ev": 4.947}
{"bond": "C-C", "radicals_formed": "CS(=O)(=O)c1[c]cc(N)o1 + N[C]=O", "bond_dissociation_enthalpy_ev": 4.778}
{"bond": "C-N", "radicals_formed": "CS(=O)(=O)c1oc(N)cc1[C]=O + [NH2]", "bond_dissociation_enthalpy_ev": 4.495}
{"bond": "C-H", "radicals_formed": "[CH2]S(=O)(=O)c1oc(N)cc1C(N)=O + [H]", "bond_dissociation_enthalpy_ev": 4.469}
{"bond": "C-S", "radicals_formed": "C[S](=O)=O + NC(=O)c1[c]oc(N)c1", "bond_dissociation_enthalpy_ev": 3.842}
{"bond": "N-H", "radicals_formed": "CS(=O)(=O)c1oc([NH])cc1C(N)=O + [H]", "bond_dissociation_enthalpy_ev": 3.642}
{"bond": "C-S", "radicals_formed": "[CH3] + NC(=O)c1cc(N)oc1[S](=O)=O", "bond_dissociation_enthalpy_ev": 3.163}

CSc1cc(C(C)(C)C)c(C(F)(F)F)o1:

{"bond": "C-H", "radicals_formed": "CSc1[c]c(C(C)(C)C)c(C(F)(F)F)o1 + [H]", "bond_dissociation_enthalpy_ev": 5.189}
{"bond": "C-F", "radicals_formed": "CSc1cc(C(C)(C)C)c([C](F)F)o1 + [F]", "bond_dissociation_enthalpy_ev": 5.053}
{"bond": "C-C", "radicals_formed": "CSc1cc(C(C)(C)C)[c]o1 + F[C](F)F", "bond_dissociation_enthalpy_ev": 4.832}
{"bond": "C-C", "radicals_formed": "CSc1c[c]c(C(F)(F)F)o1 + C[C](C)C", "bond_dissociation_enthalpy_ev": 4.565}
{"bond": "C-H", "radicals_formed": "[CH2]C(C)(C)c1cc(SC)oc1C(F)(F)F + [H]", "bond_dissociation_enthalpy_ev": 4.422}
{"bond": "C-H", "radicals_formed": "[CH2]Sc1cc(C(C)(C)C)c(C(F)(F)F)o1 + [H]", "bond_dissociation_enthalpy_ev": 4.166}
{"bond": "C-S", "radicals_formed": "C[S] + CC(C)(C)c1c[c]oc1C(F)(F)F", "bond_dissociation_enthalpy_ev": 4.075}
{"bond": "C-C", "radicals_formed": "CSc1cc([C](C)C)c(C(F)(F)F)o1 + [CH3]", "bond_dissociation_enthalpy_ev": 3.311}
{"bond": "C-S", "radicals_formed": "[CH3] + CC(C)(C)c1cc([S])oc1C(F)(F)F", "bond_dissociation_enthalpy_ev": 2.669}